Computed electron affinities of radicals (gas phase, 298.15 K, from a machine-learned potential, ±0.5 kcal/mol)

radical: anion, electron affinity (kcal/mol)
CC(=O)C1CCCC[C]1C(=O)O: CC(=O)C1CCCC[C-]1C(=O)O, 47.2
CC(=O)C1CCCCC1C([O])=O: CC(=O)C1CCCCC1C(=O)[O-], 84.8
[CH2]C(=O)C1CCCCC1C(C)(C)C: [CH2-]C(=O)C1CCCCC1C(C)(C)C, 47.4
[CH2]C(=O)C1CCCCC1C1CC1: [CH2-]C(=O)C1CCCCC1C1CC1, 45.5
CC(=O)[C]1CCCCC1C1CC1: CC(=O)[C-]1CCCCC1C1CC1, 34.9
[CH2]C(=O)C1CCCCC1CN: [CH2-]C(=O)C1CCCCC1CN, 49.1
CC(=O)[C]1CCCCC1CN: CC(=O)[C-]1CCCCC1CN, 40.1
[CH2]C(=O)C1CCCCC1CO: [CH2-]C(=O)C1CCCCC1CO, 54.6
CC(=O)[C]1CCCCC1CO: CC(=O)[C-]1CCCCC1CO, 46.5
[CH2]C(=O)C1CCCCC1Cc1ccccc1: [CH2-]C(=O)C1CCCCC1Cc1ccccc1, 48.9
CC(=O)[C]1CCCCC1Cc1ccccc1: CC(=O)[C-]1CCCCC1Cc1ccccc1, 39.1
[CH2]C(=O)C1CCCCC1O: [CH2-]C(=O)C1CCCCC1O, 54.6
CC(=O)[C]1CCCCC1O: CC(=O)[C-]1CCCCC1O, 46.4
CC(=O)C1CCCCC1[O]: CC(=O)C1CCCCC1[O-], 56.7
[CH2]C(=O)C1CCCCC1S: [CH2-]C(=O)C1CCCCC1S, 50.2
CC(=O)[C]1CCCCC1S: CC(=O)[C-]1CCCCC1S, 42.8
CC(=O)C1CCCCC1[S]: CC(=O)C1CCCCC1[S-], 55.6
[CH2]C(=O)C1CCCCC1S(C)(=O)=O: [CH2-]C(=O)C1CCCCC1S(C)(=O)=O, 55.9
CC(=O)[C]1CCCCC1S(C)(=O)=O: CC(=O)[C-]1CCCCC1S(C)(=O)=O, 53.5
[CH2]S(=O)(=O)C1CCCCC1C(C)=O: [CH2-]S(=O)(=O)C1CCCCC1C(C)=O, 55.7
[CH2]C(=O)NC1CCCCC1C(C)=O: [CH2-]C(=O)NC1CCCCC1C(C)=O, 40.2
CC(=O)[N]C1CCCCC1C(C)=O: CC(=O)[N-]C1CCCCC1C(C)=O, 67.4
CC(=O)NC1CCCC[C]1C(C)=O: CC(=O)NC1CCCC[C-]1C(C)=O, 50.3
[CH2]C(=O)C1CCCCC1NC(C)=O: [CH2-]C(=O)C1CCCCC1NC(C)=O, 57.8
[CH2]C(=O)NC1CCCCC1C1CC1: [CH2-]C(=O)NC1CCCCC1C1CC1, 36.2
CC(=O)[N]C1CCCCC1C1CC1: CC(=O)[N-]C1CCCCC1C1CC1, 62.4
[CH2]C(=O)NC1CCCCC1C=O: [CH2-]C(=O)NC1CCCCC1C=O, 40.9
CC(=O)[N]C1CCCCC1C=O: CC(=O)[N-]C1CCCCC1C=O, 70.0
CC(=O)NC1CCCC[C]1C=O: CC(=O)NC1CCCC[C-]1C=O, 53.3